Calculated positions (nm), relaxed molecules. Atoms in the order of the SMILES, hydrogens last

16
C5H6N2O2S
N -0.2766 -0.2278 -0.2077
C -0.2621 -0.1821 -0.1024
C -0.2448 -0.1234 0.0300
S -0.1851 0.0470 0.0223
C -0.0146 0.0119 -0.0113
O 0.0282 -0.1009 -0.0180
C 0.0680 0.1363 -0.0318
C 0.2004 0.1406 0.0444
N 0.2722 0.0262 0.0433
O 0.2377 0.2438 0.0961
H -0.3400 -0.1208 0.0823
H -0.1732 -0.1822 0.0869
H 0.0123 0.2257 -0.0050
H 0.0909 0.1412 -0.1386
H 0.2297 -0.0597 0.0128
H 0.3572 0.0244 0.0966

Bonds of each atom but hydrogen, with their lengths:
N1: C2 0.1157
C2: N1 0.1157, C3 0.1459
C3: C2 0.1459, S4 0.1807, H11 0.1087, H12 0.1087
S4: C3 0.1807, C5 0.1773
C5: S4 0.1773, O6 0.1208, C7 0.1507
O6: C5 0.1208
C7: C5 0.1507, C8 0.1528, H13 0.1087, H14 0.1093
C8: C7 0.1528, N9 0.1351, O10 0.1213
N9: C8 0.1351, H15 0.1006, H16 0.1003
O10: C8 0.1213

Double bonds: C5=O6, C8=O10
Triple bond: N1#C2

SMILES: N#CCSC(=O)CC(N)=O

---

23
C8H13BO
C -0.0695 0.1866 0.2057
C -0.0426 0.0633 0.1195
C -0.1077 -0.0610 0.1839
B 0.1085 0.0263 0.1078
C 0.1770 -0.0308 -0.0218
C 0.0896 -0.0538 -0.1392
C 0.0746 0.0073 -0.2595
C -0.0331 -0.0597 -0.3265
C -0.0753 -0.1564 -0.2419
O -0.0020 -0.1545 -0.1269
H -0.0262 0.1742 0.3049
H -0.1767 0.2031 0.2177
H -0.0268 0.2769 0.1619
H -0.0878 0.0767 0.0208
H -0.2143 -0.0431 0.1986
H -0.0967 -0.1496 0.1215
H -0.0639 -0.0819 0.2817
H 0.1776 0.0378 0.2050
H 0.2321 -0.1219 0.0038
H 0.2548 0.0414 -0.0493
H 0.1332 0.0897 -0.2961
H -0.0730 -0.0388 -0.4241
H -0.1516 -0.2318 -0.2476

Bonds of each atom but hydrogen, with their lengths:
C1: C2 0.1528, H11 0.1089, H12 0.1091, H13 0.1091
C2: C1 0.1528, C3 0.1544, B4 0.1560, H14 0.1094
C3: C2 0.1544, H15 0.1091, H16 0.1089, H17 0.1092
B4: C2 0.1560, C5 0.1573, H18 0.1198
C5: B4 0.1573, C6 0.1482, H19 0.1095, H20 0.1096
C6: C5 0.1482, C7 0.1358, O10 0.1367
C7: C6 0.1358, C8 0.1434, H21 0.1075
C8: C7 0.1434, C9 0.1352, H22 0.1075
C9: C8 0.1352, O10 0.1364, H23 0.1074
O10: C6 0.1367, C9 0.1364

Aromatic bonds: C6:C7, C6:O10, C7:C8, C8:C9, C9:O10

SMILES: CC(C)BCc1ccco1